A distorted molecule, calculated positions (Å) and forces (eV/Å, ±0.009). Atoms in the order of the SMILES, hydrogens last

# NC(=O)C/C=C/Oc1ccccc1

Energy above the relaxed shape: 1.76 eV

Positions:
N1 -1.99 3.43 -1.04
C2 -0.89 3.97 -0.34
O3 -0.79 5.29 -0.30
C4 0.02 3.15 0.40
C5 -0.49 1.84 0.77
C6 -0.16 0.72 0.17
O7 -0.78 -0.56 0.38
C8 0.04 -1.65 0.23
C9 1.42 -1.66 0.40
C10 2.11 -2.94 0.22
C11 1.36 -4.05 -0.09
C12 -0.01 -4.06 -0.26
C13 -0.70 -2.82 -0.03
H14 -2.58 4.03 -1.43
H15 -2.00 2.46 -0.99
H16 0.45 3.66 1.27
H17 0.92 2.97 -0.33
H18 -1.20 1.64 1.60
H19 0.63 0.65 -0.64
H20 1.99 -0.82 0.64
H21 3.20 -2.85 0.38
H22 2.04 -4.90 -0.27
H23 -0.53 -4.94 -0.45
H24 -1.76 -2.72 -0.10

Forces:
N1 6.61 -1.40 4.02
C2 -3.90 7.51 -1.81
O3 -0.06 -5.28 -0.19
C4 3.81 -1.42 -0.28
C5 -1.54 -1.87 1.67
C6 0.94 -2.62 -1.88
O7 1.07 2.51 0.16
C8 -0.56 -0.60 0.15
C9 0.06 -3.41 -0.77
C10 -1.53 3.73 0.70
C11 2.66 -1.17 -0.48
C12 -0.37 3.48 1.17
C13 1.43 -1.40 -0.54
H14 -3.15 2.76 -2.12
H15 -0.97 -1.48 -0.49
H16 -0.44 0.23 -0.56
H17 -1.43 0.35 1.24
H18 0.33 0.86 -0.55
H19 -0.93 0.18 0.85
H20 0.64 1.42 0.38
H21 -0.63 -0.82 -0.30
H22 -1.10 -0.17 0.09
H23 -0.80 -1.26 -0.40
H24 -0.14 -0.14 -0.06